# Computed reaction enthalpies from bond strengths (gas phase, 298.15 K, bond dissociation enthalpies in kJ/mol, machine-learned potential, ±2 kJ/mol)

C=CCC1NC1C + hydrogen sulfide (S) → C=CCS + CC1CN1: ΔH 30.5 kJ/mol
  broken: C-C in C=CCC1NC1C 340.9, S-H in hydrogen sulfide (S) 380.5
  formed: C-S in C=CCS 252.7, C-H in CC1CN1 438.2

CC(=O)NC1NC1C + ammonia (N) → CC(=O)NN + CC1CN1: ΔH 120.5 kJ/mol
  broken: N-C in CC(=O)NC1NC1C 431.2, N-H in ammonia (N) 448.6
  formed: N-N in CC(=O)NN 321.1, C-H in CC1CN1 438.2